**Reaction enthalpies from bond strengths, calculated (isolated molecules, 298.15 K, bond dissociation enthalpies in kJ/mol, from a machine-learned potential, ±2 kJ/mol)**

COC(=O)CC(=O)C=CCC(C)C + hydrogen sulfide, S → COC(=O)CC(=O)C=CS + isobutane, CC(C)C
Broken: C-C in COC(=O)CC(=O)C=CCC(C)C 430.5, S-H in hydrogen sulfide, S 380.5
Formed: C-S in COC(=O)CC(=O)C=CS 375.3, C-H in isobutane, CC(C)C 425.8
ΔH = 811.0 - 801.1 = 9.9 kJ/mol

CC(=O)Nc1cc(S(C)(=O)=O)ccn1 + hydrogen fluoride, F → fluoromethane, CF + CS(=O)(=O)c1ccnc(NC=O)c1
Broken: C-C in CC(=O)Nc1cc(S(C)(=O)=O)ccn1 374.3, F-H in hydrogen fluoride, F 570.3
Formed: C-F in fluoromethane, CF 461.5, C-H in CS(=O)(=O)c1ccnc(NC=O)c1 397.0
ΔH = 944.6 - 858.5 = 86.1 kJ/mol

C=Cc1ccc2nc(Cc3ccccc3)[nH]c2c1 + hydrogen peroxide, OO → vinyl alcohol, C=CO + Oc1ccc2nc(Cc3ccccc3)[nH]c2c1
Broken: C-C in C=Cc1ccc2nc(Cc3ccccc3)[nH]c2c1 486.6, O-O in hydrogen peroxide, OO 209.5
Formed: C-O in vinyl alcohol, C=CO 458.8, C-O in Oc1ccc2nc(Cc3ccccc3)[nH]c2c1 464.0
ΔH = 696.1 - 922.8 = -226.7 kJ/mol

CN(C)COC(=O)CC(=O)O + chlorine, ClCl → hydrogen chloride, Cl + CN(C)C(Cl)OC(=O)CC(=O)O
Broken: H-C in CN(C)COC(=O)CC(=O)O 404.1, Cl-Cl in chlorine, ClCl 242.0
Formed: H-Cl in hydrogen chloride, Cl 431.1, C-Cl in CN(C)C(Cl)OC(=O)CC(=O)O 341.2
ΔH = 646.1 - 772.3 = -126.2 kJ/mol

CC#CCC(=C=O)CO + hydrogen peroxide, OO → CC#CCO + O=C=C(O)CO
Broken: C-C in CC#CCC(=C=O)CO 327.9, O-O in hydrogen peroxide, OO 209.5
Formed: C-O in CC#CCO 337.3, C-O in O=C=C(O)CO 367.6
ΔH = 537.4 - 704.9 = -167.5 kJ/mol